Computed interaction energies (isolated molecules, molecules kept rigid in the shapes that they have in contact, zero with the same shapes far apart, ±0.1 kcal/mol)

O=CC[SiH3] and dimethyl sulfide (CSC), Si···S

{"distance_angstrom": 3.37, "interaction_energy_kcal_per_mol": -3.6}
{"distance_angstrom": 3.57, "interaction_energy_kcal_per_mol": -5.3}
{"distance_angstrom": 3.77, "interaction_energy_kcal_per_mol": -5.7}
{"distance_angstrom": 3.97, "interaction_energy_kcal_per_mol": -5.4}
{"distance_angstrom": 4.17, "interaction_energy_kcal_per_mol": -4.9}
{"distance_angstrom": 4.47, "interaction_energy_kcal_per_mol": -3.9}
{"distance_angstrom": 4.77, "interaction_energy_kcal_per_mol": -3.0}
{"distance_angstrom": 5.27, "interaction_energy_kcal_per_mol": -1.9}
{"distance_angstrom": 5.77, "interaction_energy_kcal_per_mol": -1.2}
{"distance_angstrom": 6.77, "interaction_energy_kcal_per_mol": -0.5}
{"distance_angstrom": 7.77, "interaction_energy_kcal_per_mol": -0.3}
{"distance_angstrom": 9.77, "interaction_energy_kcal_per_mol": -0.1}

ammonium ([NH4+]) and chlorine (ClCl), H···Cl

{"distance_angstrom": 1.88, "interaction_energy_kcal_per_mol": -3.2}
{"distance_angstrom": 2.08, "interaction_energy_kcal_per_mol": -6.7}
{"distance_angstrom": 2.28, "interaction_energy_kcal_per_mol": -7.5}
{"distance_angstrom": 2.48, "interaction_energy_kcal_per_mol": -7.1}
{"distance_angstrom": 2.68, "interaction_energy_kcal_per_mol": -6.2}
{"distance_angstrom": 2.98, "interaction_energy_kcal_per_mol": -4.9}
{"distance_angstrom": 3.28, "interaction_energy_kcal_per_mol": -3.8}
{"distance_angstrom": 3.78, "interaction_energy_kcal_per_mol": -2.5}
{"distance_angstrom": 4.28, "interaction_energy_kcal_per_mol": -1.7}
{"distance_angstrom": 5.28, "interaction_energy_kcal_per_mol": -0.8}
{"distance_angstrom": 6.28, "interaction_energy_kcal_per_mol": -0.4}
{"distance_angstrom": 8.28, "interaction_energy_kcal_per_mol": -0.2}

acetamide (CC(N)=O) and cyclopentane (C1CCCC1), O···C

{"distance_angstrom": 2.94, "interaction_energy_kcal_per_mol": -1.1}
{"distance_angstrom": 3.14, "interaction_energy_kcal_per_mol": -2.7}
{"distance_angstrom": 3.34, "interaction_energy_kcal_per_mol": -3.0}
{"distance_angstrom": 3.54, "interaction_energy_kcal_per_mol": -2.9}
{"distance_angstrom": 3.74, "interaction_energy_kcal_per_mol": -2.5}
{"distance_angstrom": 4.04, "interaction_energy_kcal_per_mol": -1.8}
{"distance_angstrom": 4.34, "interaction_energy_kcal_per_mol": -1.3}
{"distance_angstrom": 4.84, "interaction_energy_kcal_per_mol": -0.8}
{"distance_angstrom": 5.34, "interaction_energy_kcal_per_mol": -0.5}
{"distance_angstrom": 6.34, "interaction_energy_kcal_per_mol": -0.2}
{"distance_angstrom": 7.34, "interaction_energy_kcal_per_mol": -0.1}
{"distance_angstrom": 9.34, "interaction_energy_kcal_per_mol": 0.0}